Computed geometry and vibrations (gas phase, Å, at the energy minimum)

CC(=O)c1cccnc1C#N, C8H6N2O:

Vibrational wavenumbers, cm⁻¹: 36, 102, 154, 175, 209, 240, 343, 368, 402, 443, 503, 564, 594, 604, 619, 692, 781, 825, 834, 983, 988, 1018, 1047, 1060, 1095, 1146, 1200, 1255, 1285, 1313, 1405, 1454, 1469, 1480, 1488, 1604, 1626, 1746, 2287, 3058, 3134, 3169, 3188, 3210, 3222
Zero-point energy: 77.8 kcal/mol
Entropy at 298.15 K (vibrations below 60 cm^-1 counted as 60): 400.8 J/(mol K)
Rotational constants (GHz): 1.510, 1.181, 0.675

17
CC(=O)c1cccnc1C#N C8H6N2O
H 0.811 3.194 1.151
H -0.467 2.874 -0.036
C 0.186 -1.280 1.051
N -0.892 1.843 -2.510
H -0.400 -3.420 -1.490
C 0.055 -2.493 0.405
C -0.291 -2.492 -0.944
H 0.216 -3.426 0.925
H 1.169 2.357 -0.386
C -0.014 -0.092 0.346
N -0.510 -1.382 -1.642
C -0.653 0.933 -1.837
C -0.367 -0.212 -1.003
C 0.164 1.191 1.122
O 0.108 1.133 2.332
H 0.442 -1.215 2.098
C 0.445 2.486 0.416

CC(=O)c1cccnc1C(N)=O, C8H8N2O2:

Vibrational wavenumbers, cm⁻¹: 36, 76, 104, 107, 162, 209, 244, 309, 336, 352, 390, 443, 496, 559, 600, 612, 632, 640, 703, 720, 816, 828, 832, 968, 993, 1008, 1035, 1066, 1091, 1104, 1146, 1179, 1246, 1285, 1313, 1395, 1397, 1466, 1473, 1484, 1490, 1598, 1617, 1628, 1760, 1761, 3043, 3132, 3176, 3182, 3194, 3214, 3592, 3740
Zero-point energy: 95.8 kcal/mol
Entropy at 298.15 K (vibrations below 60 cm^-1 counted as 60): 433.6 J/(mol K)
Rotational constants (GHz): 1.174, 1.040, 0.607

20
CC(=O)c1cccnc1C(N)=O C8H8N2O2
H 1.492 -1.909 -0.708
O 2.649 1.037 -0.061
C 1.871 0.110 -0.041
C 0.464 0.348 0.451
H -2.594 -0.204 -1.887
C 2.296 -1.310 -0.291
H -1.747 -0.525 -3.387
N -1.924 0.390 0.149
H -3.073 0.913 1.768
C 0.301 0.776 1.767
H 2.590 -1.740 0.669
H -1.135 1.314 3.277
C -0.976 0.986 2.261
C -2.059 0.769 1.418
N -1.745 -0.378 -2.395
O 0.521 -0.233 -2.318
C -0.688 0.190 -0.320
H 3.153 -1.315 -0.957
H 1.174 0.942 2.384
C -0.569 -0.159 -1.777

CC(=O)c1cccnc1C1CC1, C10H11NO:

Vibrational wavenumbers, cm⁻¹: 38, 58, 95, 182, 184, 190, 241, 319, 349, 372, 418, 515, 554, 578, 608, 620, 702, 786, 795, 811, 820, 843, 914, 929, 969, 974, 998, 1043, 1046, 1058, 1087, 1088, 1115, 1142, 1146, 1201, 1213, 1237, 1257, 1286, 1317, 1388, 1409, 1459, 1478, 1480, 1484, 1490, 1505, 1607, 1634, 1743, 3048, 3122, 3150, 3152, 3165, 3170, 3202, 3218, 3243, 3252, 3268
Zero-point energy: 118.3 kcal/mol
Entropy at 298.15 K (vibrations below 60 cm^-1 counted as 60): 429.1 J/(mol K)
Rotational constants (GHz): 1.233, 0.909, 0.554

23
CC(=O)c1cccnc1C1CC1 C10H11NO
C -1.353 0.216 -2.312
H 1.289 -0.254 1.719
C 2.717 -1.251 0.366
H -2.811 0.424 -0.766
C -2.686 0.721 1.726
C 0.503 -0.141 -0.306
H 3.070 0.679 -0.627
H 3.527 0.661 1.150
H 0.374 -0.054 -3.565
H -2.800 0.811 2.802
H -2.047 0.352 -3.128
H -2.748 1.700 1.256
C -0.004 -0.007 -2.552
C -1.769 0.255 -0.993
N 0.897 -0.167 -1.587
C -0.853 0.057 0.042
H -3.502 0.110 1.340
H 3.108 -1.834 1.185
H 2.657 -1.748 -0.590
C 2.963 0.218 0.343
O -0.759 -0.495 2.356
C -1.359 0.048 1.450
C 1.585 -0.300 0.689

CC(=O)c1cccnc1Cc1ccccc1, C14H13NO:

Vibrational wavenumbers, cm⁻¹: 17, 53, 58, 76, 109, 134, 166, 196, 251, 270, 351, 376, 388, 411, 456, 477, 528, 587, 601, 611, 626, 631, 709, 713, 756, 775, 814, 842, 864, 868, 926, 947, 963, 978, 992, 998, 1006, 1019, 1036, 1050, 1065, 1098, 1101, 1138, 1172, 1182, 1201, 1224, 1237, 1258, 1284, 1302, 1331, 1344, 1369, 1393, 1463, 1470, 1478, 1480, 1486, 1491, 1532, 1612, 1630, 1632, 1652, 1753, 3037, 3072, 3112, 3128, 3162, 3169, 3177, 3178, 3184, 3187, 3195, 3206, 3212
Zero-point energy: 147.3 kcal/mol
Entropy at 298.15 K (vibrations below 60 cm^-1 counted as 60): 491.4 J/(mol K)
Rotational constants (GHz): 0.892, 0.430, 0.362

29
CC(=O)c1cccnc1Cc1ccccc1 C14H13NO
H 0.107 -2.432 -3.843
C 0.437 -1.966 -2.925
C -0.866 3.170 1.577
C 1.729 -0.083 0.732
O -0.568 -1.421 2.191
C 0.558 -2.719 -1.763
H 0.656 -0.016 -3.801
H 0.319 -3.773 -1.773
H 1.059 -2.701 0.327
H -2.655 -1.922 0.865
C 0.983 -2.118 -0.581
H -1.481 4.038 1.761
H 1.403 1.046 -1.700
C -0.563 0.800 1.388
C 0.482 3.308 1.292
N 1.296 2.276 1.042
C -1.101 -0.597 1.477
C 0.792 1.041 1.095
H -1.987 -0.886 -0.422
C -2.296 -0.926 0.625
H 2.718 0.356 0.610
C 1.167 -0.011 -1.720
H -2.446 1.734 1.831
H -3.091 -0.193 0.757
H 1.769 -0.813 1.539
H 0.939 4.288 1.253
C 0.744 -0.608 -2.900
C -1.397 1.887 1.612
C 1.293 -0.760 -0.547

CC(=O)c1cccnc1N(C)C, C9H12N2O:

Vibrational wavenumbers, cm⁻¹: 37, 72, 108, 108, 128, 166, 206, 224, 285, 306, 342, 377, 392, 454, 535, 559, 579, 604, 626, 694, 794, 809, 821, 977, 986, 992, 1000, 1040, 1064, 1088, 1100, 1126, 1132, 1170, 1197, 1234, 1268, 1287, 1318, 1390, 1392, 1450, 1454, 1474, 1485, 1490, 1492, 1495, 1507, 1514, 1543, 1606, 1632, 1733, 3000, 3013, 3049, 3082, 3095, 3128, 3154, 3162, 3168, 3173, 3196, 3218
Zero-point energy: 124.8 kcal/mol
Entropy at 298.15 K (vibrations below 60 cm^-1 counted as 60): 451.1 J/(mol K)
Rotational constants (GHz): 1.113, 1.040, 0.598

24
CC(=O)c1cccnc1N(C)C C9H12N2O
H 1.365 -2.549 0.162
C 0.091 0.400 -0.513
H 2.958 -1.121 -1.138
C -0.975 0.387 0.421
H -0.571 3.072 -2.244
H -2.635 3.063 -0.851
C 2.191 -0.397 -1.410
O -2.154 -0.905 1.996
C 0.652 -1.976 -0.430
H 0.599 -2.416 -1.431
C 0.166 -0.734 2.455
H 2.588 0.607 -1.309
C -1.983 1.330 0.262
N 1.066 -0.584 -0.512
H -2.820 1.302 0.945
N 0.215 1.366 -1.427
H -0.329 -2.070 0.024
H 1.083 -0.572 1.897
C -1.072 -0.492 1.626
C -0.735 2.301 -1.503
H 0.134 -1.739 2.869
C -1.877 2.306 -0.720
H 0.131 -0.029 3.286
H 1.911 -0.550 -2.457